# Conformers of C=CC#C[C@]12CC[C@H](C)C[C@@H]1N(C(F)F)C2, computed (gas phase, atoms numbered as in the SMILES, hydrogens last, ±0.4 kJ/mol)

conformer: shape | ΔE (kJ/mol)
1: C11-N12-C13-F14 173°; C4 on C5 axial; C16 on C5 equatorial; C9 on C8 equatorial; N12 on C11 equatorial | 0.0
2: C11-N12-C13-F14 173°; C4 on C5 axial; C16 on C5 equatorial; C9 on C8 equatorial; N12 on C11 equatorial | 0.1
3: C11-N12-C13-F14 173°; C4 on C5 axial; C16 on C5 equatorial; C9 on C8 equatorial; N12 on C11 equatorial | 0.6
4: C11-N12-C13-F14 172°; C4 on C5 axial; C16 on C5 equatorial; C9 on C8 equatorial; N12 on C11 equatorial | 6.2
5: C11-N12-C13-F14 -70°; C4 on C5 axial; C16 on C5 equatorial; C9 on C8 equatorial; N12 on C11 equatorial | 6.2